Conformers of Nc1ccc(C(=O)C(=O)c2ccc(N)cc2)cc1, calculated (isolated molecules, atoms numbered as in the SMILES, hydrogens last, from a machine-learned potential, ±0.4 kJ/mol):

conformer,shape,ΔE (kJ/mol)
1,H19-N1-C2-C3 -24°; C4-C5-C6-O7 0°; C5-C6-C8-O9 -58°; C6-C8-C10-C11 -4°; C12-C13-N14-H25 158°,0.00
2,H19-N1-C2-C3 -24°; C4-C5-C6-O7 -178°; C5-C6-C8-O9 57°; C6-C8-C10-C11 -178°; C12-C13-N14-H25 -159°,0.36
3,H19-N1-C2-C3 -25°; C4-C5-C6-O7 179°; C5-C6-C8-O9 -64°; C6-C8-C10-C11 -180°; C12-C13-N14-H25 24°,0.97